# Proton affinities of NC1CCNCNC1 (computed, isolated molecules, 298.15 K, ±0.5 kcal/mol)

ion formed,atom,proton affinity (kcal/mol)
NC1CCNC[NH2+]C1,N,236.3
NC1CC[NH2+]CNC1,N,236.2
[NH3+]C1CCNCNC1,N,230.3